Computed reaction enthalpies from bond strengths (isolated molecules, 298.15 K, bond dissociation enthalpies in kcal/mol, ±0.5 kcal/mol):

CSCC=CCC=O + water (O) → methanol (CO) + O=CCC=CCS
Broken: C-S in CSCC=CCC=O 75.4, O-H in water (O) 118.6
Formed: C-O in methanol (CO) 91.8, S-H in O=CCC=CCS 87.7
ΔH = 194.0 - 179.5 = 14.5 kcal/mol

CSCC=CCCc1ccccc1 + hydrogen fluoride (F) → FCCc1ccccc1 + C=CCSC
Broken: C-C in CSCC=CCCc1ccccc1 103.2, F-H in hydrogen fluoride (F) 136.3
Formed: C-F in FCCc1ccccc1 113.5, C-H in C=CCSC 111.4
ΔH = 239.5 - 224.9 = 14.6 kcal/mol